Computed effects of one substituent (gas phase, 298.15 K, machine-learned potential, ±3 kJ/mol):

Condensation of the acid with methylamine with CN:

{"substituent": "chloromethyl", "molecule": "Nc1ccc(C(NCCl)C(=O)O)cc1", "product": "CNC(=O)C(NCCl)c1ccc(N)cc1 + O", "reaction_enthalpy_kj_per_mol": -47}
{"substituent": "chloro", "molecule": "Nc1ccc(C(NCl)C(=O)O)cc1", "product": "CNC(=O)C(NCl)c1ccc(N)cc1 + O", "reaction_enthalpy_kj_per_mol": -40}
{"substituent": "phenyl", "molecule": "Nc1ccc(C(Nc2ccccc2)C(=O)O)cc1", "product": "CNC(=O)C(Nc1ccccc1)c1ccc(N)cc1 + O", "reaction_enthalpy_kj_per_mol": -40}
{"substituent": "methyl", "molecule": "CNC(C(=O)O)c1ccc(N)cc1", "product": "CNC(=O)C(NC)c1ccc(N)cc1 + O", "reaction_enthalpy_kj_per_mol": -39}
{"substituent": "H", "molecule": "Nc1ccc(C(N)C(=O)O)cc1", "product": "CNC(=O)C(N)c1ccc(N)cc1 + O", "reaction_enthalpy_kj_per_mol": -38}
{"substituent": "acetamido", "molecule": "CC(=O)NNC(C(=O)O)c1ccc(N)cc1", "product": "CNC(=O)C(NNC(C)=O)c1ccc(N)cc1 + O", "reaction_enthalpy_kj_per_mol": -37}
{"substituent": "trifluoromethoxy", "molecule": "Nc1ccc(C(NOC(F)(F)F)C(=O)O)cc1", "product": "CNC(=O)C(NOC(F)(F)F)c1ccc(N)cc1 + O", "reaction_enthalpy_kj_per_mol": -35}
{"substituent": "cyclopropyl", "molecule": "Nc1ccc(C(NC2CC2)C(=O)O)cc1", "product": "CNC(=O)C(NC1CC1)c1ccc(N)cc1 + O", "reaction_enthalpy_kj_per_mol": -35}

Hydrolysis of the C(=O)-N bond with O:

{"substituent": "chloro", "molecule": "CC(=O)OCNC(=O)OCCl", "product": "CC(=O)OCN + O=C(O)OCCl", "reaction_enthalpy_kj_per_mol": 28}
{"substituent": "aminomethyl", "molecule": "CC(=O)OCNC(=O)OCCN", "product": "CC(=O)OCN + NCCOC(=O)O", "reaction_enthalpy_kj_per_mol": 31}
{"substituent": "ethyl", "molecule": "CCCOC(=O)NCOC(C)=O", "product": "CC(=O)OCN + CCCOC(=O)O", "reaction_enthalpy_kj_per_mol": 31}
{"substituent": "methyl", "molecule": "CCOC(=O)NCOC(C)=O", "product": "CC(=O)OCN + CCOC(=O)O", "reaction_enthalpy_kj_per_mol": 31}
{"substituent": "vinyl", "molecule": "C=CCOC(=O)NCOC(C)=O", "product": "C=CCOC(=O)O + CC(=O)OCN", "reaction_enthalpy_kj_per_mol": 32}
{"substituent": "isopropyl", "molecule": "CC(=O)OCNC(=O)OCC(C)C", "product": "CC(=O)OCN + CC(C)COC(=O)O", "reaction_enthalpy_kj_per_mol": 32}
{"substituent": "cyclopropyl", "molecule": "CC(=O)OCNC(=O)OCC1CC1", "product": "CC(=O)OCN + O=C(O)OCC1CC1", "reaction_enthalpy_kj_per_mol": 32}
{"substituent": "dimethylamino", "molecule": "CC(=O)OCNC(=O)OCN(C)C", "product": "CC(=O)OCN + CN(C)COC(=O)O", "reaction_enthalpy_kj_per_mol": 34}
{"substituent": "mercapto", "molecule": "CC(=O)OCNC(=O)OCS", "product": "CC(=O)OCN + O=C(O)OCS", "reaction_enthalpy_kj_per_mol": 34}
{"substituent": "formyl", "molecule": "CC(=O)OCNC(=O)OCC=O", "product": "CC(=O)OCN + O=CCOC(=O)O", "reaction_enthalpy_kj_per_mol": 35}
{"substituent": "methoxycarbonyl", "molecule": "COC(=O)COC(=O)NCOC(C)=O", "product": "CC(=O)OCN + COC(=O)COC(=O)O", "reaction_enthalpy_kj_per_mol": 36}
{"substituent": "nitro", "molecule": "CC(=O)OCNC(=O)OC[N+](=O)[O-]", "product": "CC(=O)OCN + O=C(O)OC[N+](=O)[O-]", "reaction_enthalpy_kj_per_mol": 38}